Electron affinities of radicals, computed (gas phase, 298.15 K, ±0.4 kcal/mol):

radical	anion	electron affinity (kcal/mol)
[CH2]S(=O)(=O)C=N	[CH2-]S(=O)(=O)C=N	64.2